**Enthalpies of isomers (calculated, isolated molecules, 298.15 K)**

C15H13NO (±0.7 kcal/mol)

| isomer | enthalpy above the lowest of these (kcal/mol) |
| --- | --- |
| COc1ccc2c(-c3ccccc3)c[nH]c2c1 | 9.0 |
| NCc1cc2ccc(-c3ccccc3)cc2o1 | 7.7 |
| NCc1ccc2cc(-c3ccccc3)oc2c1 | 7.7 |
| COc1c[nH]c2cc(-c3ccccc3)ccc12 | 13.0 |
| Oc1ccc2c(Cc3ccccc3)c[nH]c2c1 | 0.0 |

C8H11NO (±0.5 kcal/mol)

| isomer | enthalpy above the lowest of these (kcal/mol) |
| --- | --- |
| Cc1ccc(NO)cc1C | 38.6 |
| C#CCC[C@H](CO)CC#N | 54.4 |
| OC[C@H]1CCc2[nH]ccc21 | 19.2 |
| C#CCC/C(=N\O)C(=C)C | 91.0 |
| C#CCC(=N)OCC1CC1 | 74.2 |
| CCCc1ccc(O)nc1 | 0.0 |
| Cc1cccc(NCO)c1 | 8.3 |
| CCc1ccc(OC)nc1 | 11.7 |

C15H14O2 (±0.7 kcal/mol)

| isomer | enthalpy above the lowest of these (kcal/mol) |
| --- | --- |
| CC(=O)Oc1ccccc1Cc1ccccc1 | 0.0 |
| CC(=O)Oc1ccc2cccc(C3CC3)c2c1 | 16.4 |
| CC(=O)Cc1cccc(/C=C/c2ccco2)c1 | 30.3 |
| O=C(CCc1ccccc1)c1cccc(O)c1 | 7.6 |
| O=C(CCO)c1cccc(-c2ccccc2)c1 | 8.0 |

C16H23NO3S (±0.3 kcal/mol)

| isomer | enthalpy above the lowest of these (kcal/mol) |
| --- | --- |
| C[C@H]1[C@@H]2CCCOC[C@H]2C[C@@H]1NS(=O)(=O)c1ccccc1 | 0.0 |
| C[C@H]1[C@@H]2CCCOC[C@H]2C[C@H]1NS(=O)(=O)c1ccccc1 | 1.2 |
| C[C@H]1[C@@H]2CCCOC[C@@H]2C[C@H]1NS(=O)(=O)c1ccccc1 | 0.0 |
| C[C@H]1[C@H]2CCCOC[C@@H]2C[C@@H]1NS(=O)(=O)c1ccccc1 | 1.8 |

C12H21N5OS (±0.3 kcal/mol)

| isomer | enthalpy above the lowest of these (kcal/mol) |
| --- | --- |
| CN[C@]12CS[C@@H](Nc3ncon3)[C@@H]1CCCCCN2 | 0.9 |
| CN[C@]12CS[C@H](Nc3ncon3)[C@H]1CCCCCN2 | 0.0 |
| CN[C@]12CS[C@@H](Nc3ncon3)[C@H]1CCCCCN2 | 3.1 |
| CN[C@]12CS[C@H](Nc3ncon3)[C@@H]1CCCCCN2 | 0.5 |

C17H19NOS3 (±0.9 kcal/mol)

| isomer | enthalpy above the lowest of these (kcal/mol) |
| --- | --- |
| CSc1ccc(SC2(C(=O)Cc3nccs3)CCC2)c(C)c1 | 0.0 |
| O/N=C/[C@H]1SCCC[C@H](Sc2cccc3ccccc23)[C@@H]1S | 14.0 |

C13H19BClN3O4 (±0.9 kcal/mol)

| isomer | enthalpy above the lowest of these (kcal/mol) |
| --- | --- |
| O=C(N[C@H]1N[C@H](B(O)O)CC[C@@]2(Cl)CCC[C@@H]12)c1ncco1 | 1.8 |
| O=C(CCl)[C@H]1c2c(ncn2B(O)O)N[C@@H]1OC1CCCCC1 | 0.0 |

C7H19NOSi (±0.5 kcal/mol)

| isomer | enthalpy above the lowest of these (kcal/mol) |
| --- | --- |
| COC[C@H](CN)[Si](C)(C)C | 22.1 |
| C[Si](C)(C)[C@H](CN)CCO | 11.6 |
| C[Si](C)(C)[C@H](N)CCCO | 12.8 |
| CO[C@H](CN)C[Si](C)(C)C | 18.8 |
| CC[C@](N)(O)C[Si](C)(C)C | 0.0 |